## Computed bond lengths and angles (gas phase, atoms numbered as in the SMILES, hydrogens last)

### NNc1nc([C@H](CO)CSC2CCNCC2)c(F)nc1Br

bond	length (Å)
N1-N2	1.407
N2-C3	1.374
C3:N4	1.327
N4:C5	1.338
C5-C6	1.503
C6-C7	1.521
C7-O8	1.418
C6-C9	1.528
C9-S10	1.811
S10-C11	1.817
C11-C12	1.525
C12-C13	1.523
C13-N14	1.457
N14-C15	1.457
C15-C16	1.523
C5:C17	1.384
C17-F18	1.332
C17:N19	1.316
N19:C20	1.308
C20-Br21	1.889
C20:C3	1.411
C16-C11	1.525

angle	value (degrees)
N1-N2-C3	119.8
N2-C3-N4	118.9
N2-C3-C20	121.9
N4-C3-C20	119.3
C3-N4-C5	119.2
N4-C5-C6	117.7
N4-C5-C17	119.0
C6-C5-C17	123.3
C5-C6-C7	110.0
C5-C6-C9	110.7
C7-C6-C9	109.7
C6-C7-O8	107.6
C6-C9-S10	113.9
C9-S10-C11	102.6

### CSCC(O)(O)c1ccco1

bond	length (Å)
C1-S2	1.803
S2-C3	1.803
C3-C4	1.531
C4-O5	1.413
C4-O6	1.394
C4-C7	1.496
C7:C8	1.356
C8:C9	1.433
C9:C10	1.354
C10:O11	1.360
O11:C7	1.361

angle	value (degrees)
C1-S2-C3	101.4
S2-C3-C4	113.6
C3-C4-O5	106.3
C3-C4-O6	111.7
C3-C4-C7	110.9
O5-C4-O6	111.3
O5-C4-C7	111.0
O6-C4-C7	105.8
C4-C7-C8	133.0
C4-C7-O11	116.3
C8-C7-O11	110.7
C7-C8-C9	106.0
C8-C9-C10	106.1
C9-C10-O11	110.7

### OC/C=C/c1cccc(Cc2ccccc2)c1

bond	length (Å)
O1-C2	1.424
C2-C3	1.493
C3=C4	1.338
C4-C5	1.468
C5:C6	1.396
C6:C7	1.390
C7:C8	1.388
C8:C9	1.397
C9-C10	1.515
C10-C11	1.505
C11:C12	1.396
C12:C13	1.388
C13:C14	1.393
C14:C15	1.389
C15:C16	1.393
C9:C17	1.389
C17:C5	1.399
C16:C11	1.392

angle	value (degrees)
O1-C2-C3	111.9
C2-C3-C4	122.8
C3-C4-C5	126.7
C4-C5-C6	119.0
C4-C5-C17	122.4
C6-C5-C17	118.6
C5-C6-C7	120.5
C6-C7-C8	120.1
C7-C8-C9	120.4
C8-C9-C10	119.7
C8-C9-C17	118.9
C10-C9-C17	121.3
C9-C10-C11	113.9
C10-C11-C12	120.2

### OC/C=C\c1cccc(Cc2ccccc2)c1

bond	length (Å)
O1-C2	1.426
C2-C3	1.501
C3=C4	1.340
C4-C5	1.474
C5:C6	1.397
C6:C7	1.389
C7:C8	1.392
C8:C9	1.393
C9-C10	1.514
C10-C11	1.506
C11:C12	1.392
C12:C13	1.394
C13:C14	1.389
C14:C15	1.393
C15:C16	1.388
C9:C17	1.392
C17:C5	1.394
C16:C11	1.397

angle	value (degrees)
O1-C2-C3	112.8
C2-C3-C4	126.6
C3-C4-C5	125.7
C4-C5-C6	121.1
C4-C5-C17	120.4
C6-C5-C17	118.6
C5-C6-C7	120.1
C6-C7-C8	120.4
C7-C8-C9	120.3
C8-C9-C10	121.2
C8-C9-C17	118.6
C10-C9-C17	120.2
C9-C10-C11	112.3
C10-C11-C12	121.2

### O=C1NC(=O)[C@H](O)[C@H]1[C@@H]1CO1

bond	length (Å)
O1=C2	1.203
C2-N3	1.388
N3-C4	1.376
C4=O5	1.205
C4-C6	1.521
C6-O7	1.403
C6-C8	1.528
C8-C9	1.503
C9-C10	1.460
C10-O11	1.438
C8-C2	1.525
O11-C9	1.427

angle	value (degrees)
O1-C2-N3	124.3
O1-C2-C8	128.2
N3-C2-C8	107.4
C2-N3-C4	114.0
N3-C4-O5	126.9
N3-C4-C6	107.2
O5-C4-C6	125.9
C4-C6-O7	111.7
C4-C6-C8	104.7
O7-C6-C8	111.8
C6-C8-C9	112.2
C6-C8-C2	104.2
C9-C8-C2	114.9
C8-C9-C10	124.7